Computed electron affinities of radicals (gas phase, 298.15 K, ±0.6 kcal/mol):

radical: anion, electron affinity (kcal/mol)
CC(C)(C)CC[CH]C#N: CC(C)(C)CC[CH-]C#N, 32.6
C=C[C](O)C(C)=O: C=C[C-](O)C(C)=O, 36.7
CC(CC[O])CCCN: CC(CC[O-])CCCN, 53.6
CSC1(CC[O])CCC1OCCO: CSC1(CC[O-])CCC1OCCO, 53.6
[CH2]C(=O)C(O)C=C: C=CC(O)C([CH2-])=O, 54.4
[CH2]S(=O)(=O)c1cc(F)cc(CC)c1: [CH2-]S(=O)(=O)c1cc(F)cc(CC)c1, 57.7
C=CC([O])C(C)=O: C=CC([O-])C(C)=O, 58.2
COC(=O)c1cccc(C(=O)[CH]CO)c1: COC(=O)c1cccc(C(=O)[CH-]CO)c1, 58.8
CN([CH]C=O)C(=O)CC(F)(F)F: CN([CH-]C=O)C(=O)CC(F)(F)F, 59.4
COC(=O)c1cccc(C(=O)CC[O])c1: COC(=O)c1cccc(C(=O)CC[O-])c1, 59.5
CC(=O)O[CH]C(=O)C(=O)Cc1ccc(F)cc1: CC(=O)O[CH-]C(=O)C(=O)Cc1ccc(F)cc1, 60.1
[CH2]C(=O)OCC(=O)C(=O)Cc1ccc(F)cc1: [CH2-]C(=O)OCC(=O)C(=O)Cc1ccc(F)cc1, 62.1
CC(=O)OCC(=O)C(=O)[CH]c1ccc(F)cc1: CC(=O)OCC(=O)C(=O)[CH-]c1ccc(F)cc1, 64.0
CN(CC=O)C(=O)[CH]C(F)(F)F: CN(CC=O)C(=O)[CH-]C(F)(F)F, 64.6
CSC1(CCO)CCC1OCC[O]: CSC1(CCO)CCC1OCC[O-], 67.6
[O]C(Cc1ccccc1)C(O)CB(O)O: [O-]C(Cc1ccccc1)C(O)CB(O)O, 72.9
CC(C)(C)c1cc(C(=O)O)cc(C([O])=O)n1: CC(C)(C)c1cc(C(=O)O)cc(C(=O)[O-])n1, 86.7
[O]B(O)CC(O)C(O)Cc1ccccc1: [O-]B(O)CC(O)C(O)Cc1ccccc1, 91.7
CC(C)(C)c1cc(C([O])=O)cc(C(=O)O)n1: CC(C)(C)c1cc(C(=O)[O-])cc(C(=O)O)n1, 97.7
[O]C(=O)C#CN(C(=O)c1nnns1)C(F)F: O=C([O-])C#CN(C(=O)c1nnns1)C(F)F, 106.3